# Calculated bonds broken and formed (isolated molecules, 298.15 K, bond dissociation enthalpies in kJ/mol, machine-learned potential, ±2 kJ/mol)

c1ccc(CCNCC2CC2)cc1 + O (water) → Oc1ccccc1 (phenol) + CCNCC1CC1; broken C-C in c1ccc(CCNCC2CC2)cc1 434.5, O-H in O (water) 496.4; formed C-O in Oc1ccccc1 (phenol) 465.9, C-H in CCNCC1CC1 425.2; ΔH 930.9 - 891.1 = 39.8 kJ/mol

CC(Cl)CC1CC1 + C (methane) → CC(C)CC1CC1 + Cl (hydrogen chloride); broken C-Cl in CC(Cl)CC1CC1 359.2, C-H in C (methane) 438.0; formed C-C in CC(C)CC1CC1 369.1, Cl-H in Cl (hydrogen chloride) 431.1; ΔH 797.2 - 800.2 = -3.0 kJ/mol